**Isomers, calculated (isolated molecules, 298.15 K)**

**C14H25N3O3 (±1.3 kJ/mol)**

isomer                                     relative enthalpy (kJ/mol)
COCC[C@@]1(OCc2ncn(C)n2)C[C@H](C(C)C)CO1   2
COCC[C@@]1(OCc2ncn(C)n2)C[C@@H](C(C)C)CO1  0

**C9H8ClF2NO (±1 kJ/mol)**

isomer                      relative enthalpy (kJ/mol)
O/N=C(/CC(F)F)c1ccc(Cl)cc1  12
O/N=C(\CC(F)F)c1ccc(Cl)cc1  0

**C8H13NOS2 (±2 kJ/mol)**

isomer                        relative enthalpy (kJ/mol)
CN(C)CSSCc1ccco1              183
O=C(N[C@@H]1CS1)C1CCSCC1      94
NC(=O)[C@@]12CSCC[C@@H]1CCS2  0

**C7H12OS2 (±0.8 kJ/mol)**

isomer                       relative enthalpy (kJ/mol)
CS[C@@H]1CCC(=O)[C@H](S)C1   1
CS[C@@H]1CCC(=O)[C@@H](S)C1  0